## Conformers (calculated, gas phase, atoms numbered as in the SMILES, hydrogens last, ±0.4 kJ/mol)

### C[Si](C)(C)[C@@]1(C(=O)C[C@@H]2CCO[C@H](CO)C2)C[C@@H]2C[C@@H]2N1

conformer,shape,energy above the lowest (kJ/mol)
1,C1-Si2-C5-C6 -71°; Si2-C5-C6-O7 79°; C5-C6-C8-C9 171°; C6-C8-C9-C10 -71°; O12-C13-C14-O15 58°; C8 on C9 equatorial; C14 on C13 equatorial; hydrogen bond O15-H···O12 2.26 Å,0.00
2,C1-Si2-C5-C6 -71°; Si2-C5-C6-O7 80°; C5-C6-C8-C9 172°; C6-C8-C9-C10 -71°; O12-C13-C14-O15 -73°; C8 on C9 equatorial; C14 on C13 equatorial,16.17
3,C1-Si2-C5-C6 -71°; Si2-C5-C6-O7 87°; C5-C6-C8-C9 -98°; C6-C8-C9-C10 -62°; O12-C13-C14-O15 175°; C8 on C9 equatorial; C14 on C13 equatorial,16.46
4,C1-Si2-C5-C6 175°; Si2-C5-C6-O7 30°; C5-C6-C8-C9 -156°; C6-C8-C9-C10 -169°; O12-C13-C14-O15 177°; C8 on C9 equatorial; C14 on C13 equatorial,35.66
5,C1-Si2-C5-C6 40°; Si2-C5-C6-O7 -94°; C5-C6-C8-C9 167°; C6-C8-C9-C10 -67°; O12-C13-C14-O15 58°; C8 on C9 equatorial; C14 on C13 equatorial; hydrogen bond O15-H···O12 2.26 Å,36.35

### NS(=O)(=O)[C@@]12CCO[C@@H]1SCC2

conformer,shape,energy above the lowest (kJ/mol)
1,H13-N1-S2-O3 6°; N1-S2-C5-C6 -55°,0.00
2,H13-N1-S2-O3 131°; N1-S2-C5-C6 -170°,2.03
3,H13-N1-S2-O3 -128°; N1-S2-C5-C6 61°,3.43
4,H13-N1-S2-O3 133°; N1-S2-C5-C6 -54°,12.65